**Conformers, computed (gas phase, atoms numbered as in the SMILES, hydrogens last, ±0.4 kJ/mol)**

COC(=O)n1cncc1[C@H](N)N(/C=N\O)C1CCCC1

{"conformer": "1", "shape": "C1-O2-C3-O4 2°; O2-C3-N5-C6 -176°; C8-C9-C10-N11 15°; C9-C10-N11-H27 59°; C9-C10-N12-C13 -120°", "energy_above_the_lowest_kj_per_mol": 0.00}
{"conformer": "2", "shape": "C1-O2-C3-O4 0°; O2-C3-N5-C6 2°; C8-C9-C10-N11 13°; C9-C10-N11-H27 62°; C9-C10-N12-C13 -130°; hydrogen bond N11-H···O15 2.30 Å", "energy_above_the_lowest_kj_per_mol": 14.54}
{"conformer": "3", "shape": "C1-O2-C3-O4 6°; O2-C3-N5-C6 -159°; C8-C9-C10-N11 5°; C9-C10-N11-H27 75°; C9-C10-N12-C13 -141°", "energy_above_the_lowest_kj_per_mol": 16.19}
{"conformer": "4", "shape": "C1-O2-C3-O4 2°; O2-C3-N5-C6 25°; C8-C9-C10-N11 5°; C9-C10-N11-H27 169°; C9-C10-N12-C13 60°; hydrogen bond N11-H···O15 2.04 Å", "energy_above_the_lowest_kj_per_mol": 18.36}

COC(=O)n1cnnc1C#N

{"conformer": "1", "shape": "C1-O2-C3-O4 0°; O2-C3-N5-C6 -179°", "energy_above_the_lowest_kj_per_mol": 0.00}
{"conformer": "2", "shape": "C1-O2-C3-O4 0°; O2-C3-N5-C6 1°", "energy_above_the_lowest_kj_per_mol": 3.97}

COC(=O)n1cnnc1CC#N

{"conformer": "1", "shape": "C1-O2-C3-O4 1°; O2-C3-N5-C6 -9°; N8-C9-C10-C11 112°", "energy_above_the_lowest_kj_per_mol": 0.00}
{"conformer": "2", "shape": "C1-O2-C3-O4 6°; O2-C3-N5-C6 -174°; N8-C9-C10-C11 -116°", "energy_above_the_lowest_kj_per_mol": 0.63}
{"conformer": "3", "shape": "C1-O2-C3-O4 1°; O2-C3-N5-C6 0°; N8-C9-C10-C11 0°", "energy_above_the_lowest_kj_per_mol": 6.80}
{"conformer": "4", "shape": "C1-O2-C3-O4 0°; O2-C3-N5-C6 -180°; N8-C9-C10-C11 0°", "energy_above_the_lowest_kj_per_mol": 12.13}

COC(=O)n1cnnc1CCCO

{"conformer": "1", "shape": "C1-O2-C3-O4 0°; O2-C3-N5-C6 4°; N8-C9-C10-C11 90°; C9-C10-C11-C12 -49°; C10-C11-C12-O13 -51°; hydrogen bond O13-H···N8 2.21 Å", "energy_above_the_lowest_kj_per_mol": 0.00}
{"conformer": "2", "shape": "C1-O2-C3-O4 0°; O2-C3-N5-C6 -176°; N8-C9-C10-C11 90°; C9-C10-C11-C12 -50°; C10-C11-C12-O13 -50°; hydrogen bond O13-H···N8 2.18 Å", "energy_above_the_lowest_kj_per_mol": 3.28}
{"conformer": "3", "shape": "C1-O2-C3-O4 -1°; O2-C3-N5-C6 0°; N8-C9-C10-C11 -100°; C9-C10-C11-C12 63°; C10-C11-C12-O13 -71°; hydrogen bond O13-H···N8 2.27 Å", "energy_above_the_lowest_kj_per_mol": 3.64}
{"conformer": "4", "shape": "C1-O2-C3-O4 0°; O2-C3-N5-C6 2°; N8-C9-C10-C11 -101°; C9-C10-C11-C12 62°; C10-C11-C12-O13 -71°; hydrogen bond O13-H···N8 2.29 Å", "energy_above_the_lowest_kj_per_mol": 3.68}
{"conformer": "5", "shape": "C1-O2-C3-O4 0°; O2-C3-N5-C6 1°; N8-C9-C10-C11 2°; C9-C10-C11-C12 -84°; C10-C11-C12-O13 52°; hydrogen bond O13-H···N8 2.09 Å", "energy_above_the_lowest_kj_per_mol": 4.92}